Enthalpies of homolysis, calculated (gas phase, 298.15 K, some bonds left out, from a machine-learned potential, ±0.5 kcal/mol):

C#COC(=O)CC(=O)O:

| bond | radicals formed | enthalpy of homolysis (kcal/mol) |
| --- | --- | --- |
| C-O | [C]#C + [O]C(=O)CC(=O)O | 110.5 |
| C-O | C#C[O] + O=[C]CC(=O)O | 58.5 |
| C-C | C#CO[C]=O + [CH2]C(=O)O | 87.6 |
| C-C | C#COC([CH2])=O + O=[C]O | 84.7 |
| C-O | C#COC(=O)C[C]=O + hydroxyl radical, [OH] | 109.4 |
| C-H | [C]#COC(=O)CC(=O)O + hydrogen atom, [H] | 130.8 |
| C-H | C#COC(=O)[CH]C(=O)O + hydrogen atom, [H] | 93.8 |
| O-H | C#COC(=O)CC([O])=O + hydrogen atom, [H] | 111.5 |

C=C(C)OC(=O)CC(=O)O:

| bond | radicals formed | enthalpy of homolysis (kcal/mol) |
| --- | --- | --- |
| C-C | C=[C]OC(=O)CC(=O)O + methyl radical, [CH3] | 105.2 |
| C-O | C=[C]C + [O]C(=O)CC(=O)O | 100.1 |
| C-C | C=C(C)O[C]=O + [CH2]C(=O)O | 85.9 |
| C-C | [CH2]C(=O)OC(=C)C + O=[C]O | 86.5 |
| C-O | C=C(C)OC(=O)C[C]=O + hydroxyl radical, [OH] | 109.2 |
| C-H | [CH]=C(C)OC(=O)CC(=O)O + hydrogen atom, [H] | 114.7 |
| C-H | [CH2]C(=C)OC(=O)CC(=O)O + hydrogen atom, [H] | 89.9 |
| C-H | C=C(C)OC(=O)[CH]C(=O)O + hydrogen atom, [H] | 93.1 |
| O-H | C=C(C)OC(=O)CC([O])=O + hydrogen atom, [H] | 110.7 |

C=COC(=O)CC(=O)O:

| bond | radicals formed | enthalpy of homolysis (kcal/mol) |
| --- | --- | --- |
| C-O | vinyl radical, [CH]=C + [O]C(=O)CC(=O)O | 102.0 |
| C-O | C=C[O] + O=[C]CC(=O)O | 76.2 |
| C-C | C=CO[C]=O + [CH2]C(=O)O | 86.7 |
| C-C | [CH2]C(=O)OC=C + O=[C]O | 85.6 |
| C-O | C=COC(=O)C[C]=O + hydroxyl radical, [OH] | 109.3 |
| C-H | [CH]=COC(=O)CC(=O)O + hydrogen atom, [H] | 114.3 |
| C-H | C=[C]OC(=O)CC(=O)O + hydrogen atom, [H] | 113.6 |
| C-H | C=COC(=O)[CH]C(=O)O + hydrogen atom, [H] | 92.9 |
| O-H | C=COC(=O)CC([O])=O + hydrogen atom, [H] | 110.9 |

CC(=O)COC(=O)CC(=O)O:

| bond | radicals formed | enthalpy of homolysis (kcal/mol) |
| --- | --- | --- |
| C-C | methyl radical, [CH3] + O=[C]COC(=O)CC(=O)O | 86.3 |
| C-C | acetyl radical, C[C]=O + [CH2]OC(=O)CC(=O)O | 82.9 |
| C-O | [CH2]C(C)=O + [O]C(=O)CC(=O)O | 84.4 |
| C-O | CC(=O)C[O] + O=[C]CC(=O)O | 100.2 |
| C-C | CC(=O)CO[C]=O + [CH2]C(=O)O | 89.2 |
| C-C | [CH2]C(=O)OCC(C)=O + O=[C]O | 87.0 |
| C-O | CC(=O)COC(=O)C[C]=O + hydroxyl radical, [OH] | 109.8 |
| C-H | [CH2]C(=O)COC(=O)CC(=O)O + hydrogen atom, [H] | 96.7 |
| C-H | CC(=O)[CH]OC(=O)CC(=O)O + hydrogen atom, [H] | 91.1 |
| C-H | CC(=O)COC(=O)[CH]C(=O)O + hydrogen atom, [H] | 93.6 |
| O-H | CC(=O)COC(=O)CC([O])=O + hydrogen atom, [H] | 111.1 |